Computed bond dissociation enthalpies (gas phase, 298.15 K, ±0.02 eV)

N#CCNC(=O)c1cccc(C#N)c1

bond: radicals formed, bond dissociation enthalpy (eV)
C-C: N#CCNC(=O)c1c[c]ccc1 + [C]#N, 5.755
C-H: N#CCNC(=O)c1cc[c]c(C#N)c1 + [H], 4.982
C-H: N#CCNC(=O)c1c[c]cc(C#N)c1 + [H], 4.935
C-H: N#CCNC(=O)c1[c]c(C#N)ccc1 + [H], 4.889
C-H: N#CCNC(=O)c1[c]ccc(C#N)c1 + [H], 4.845
C-C: [C]#N + [CH2]NC(=O)c1cccc(C#N)c1, 4.733
N-H: N#CC[N]C(=O)c1cccc(C#N)c1 + [H], 4.657
C-C: N#CCN[C]=O + N#Cc1c[c]ccc1, 4.416
C-N: N#CC[NH] + N#Cc1cccc([C]=O)c1, 4.183
C-H: N#C[CH]NC(=O)c1cccc(C#N)c1 + [H], 3.683
C-N: [CH2]C#N + N#Cc1cccc(C([NH])=O)c1, 3.622

O=[N+]([O-])c1cnncn1

C-H: O=[N+]([O-])c1cnn[c]n1 + [H], 4.857
C-H: O=[N+]([O-])c1[c]nncn1 + [H], 4.835
C-N: O=[N+][O-] + [c]1cnncn1, 2.583

COc1cc(Cc2ccccc2)on1

C-H: COc1[c]c(Cc2ccccc2)on1 + [H], 5.297
C-H: COc1cc(Cc2cc[c]cc2)on1 + [H], 4.897
C-H: COc1cc(Cc2c[c]ccc2)on1 + [H], 4.887
C-H: COc1cc(Cc2[c]cccc2)on1 + [H], 4.862
C-O: C[O] + [c]1cc(Cc2ccccc2)on1, 4.642
C-H: [CH2]Oc1cc(Cc2ccccc2)on1 + [H], 4.280
C-C: COc1c[c]on1 + [CH2]c1ccccc1, 4.277
C-C: [CH2]c1cc(OC)no1 + [c]1ccccc1, 3.913
C-H: COc1cc([CH]c2ccccc2)on1 + [H], 3.529
C-O: [CH3] + [O]c1cc(Cc2ccccc2)on1, 3.008

CCC=CCl

C-H: CCC=[C]Cl + [H], 4.732
C-H: CC[C]=CCl + [H], 4.695
C-H: [CH2]CC=CCl + [H], 4.415
C-C: [CH2]C + [CH]=CCl, 4.412
C-Cl: [CH]=CCC + [Cl], 4.158
C-H: C[CH]C=CCl + [H], 3.666
C-C: [CH3] + [CH2]C=CCl, 3.205

C=NOC(=O)CC(C)(C)C

C-H: [CH]=NOC(=O)CC(C)(C)C + [H], 4.527
C-H: [CH2]C(C)(C)CC(=O)ON=C + [H], 4.456
C-H: C=NOC(=O)[CH]C(C)(C)C + [H], 4.106
C-C: C=NO[C]=O + [CH2]C(C)(C)C, 3.971
C-C: C=NOC(=O)C[C](C)C + [CH3], 3.764
C-C: [CH2]C(=O)ON=C + C[C](C)C, 3.605
C-O: C=N[O] + CC(C)(C)C[C]=O, 3.089
N-O: C=[N] + CC(C)(C)CC([O])=O, 2.115

C#CNCc1cc(O)ccc1C(OC(F)F)OC(F)(F)F

C-F: C#CNCc1cc(O)ccc1C(O[C](F)F)OC(F)F + [F], 5.529
C-F: C#CNCc1cc(O)ccc1C(O[CH]F)OC(F)(F)F + [F], 5.371
C-N: [C]#C + [NH]Cc1cc(O)ccc1C(OC(F)F)OC(F)(F)F, 5.119
C-H: C#CNCc1[c]c(O)ccc1C(OC(F)F)OC(F)(F)F + [H], 4.930
C-H: [C]#CNCc1cc(O)ccc1C(OC(F)F)OC(F)(F)F + [H], 4.928
C-H: C#CNCc1cc(O)[c]cc1C(OC(F)F)OC(F)(F)F + [H], 4.926
C-H: C#CNCc1cc(O)c[c]c1C(OC(F)F)OC(F)(F)F + [H], 4.904
C-O: C#CNCc1c[c]ccc1C(OC(F)F)OC(F)(F)F + [OH], 4.878
C-C: C#CNCc1[c]ccc(O)c1 + FC(F)O[CH]OC(F)(F)F, 4.585
C-H: C#CNCc1cc(O)ccc1C(O[C](F)F)OC(F)(F)F + [H], 4.535
C-O: C#CNCc1cc(O)ccc1C([O])OC(F)F + F[C](F)F, 4.327
C-C: C#CN[CH2] + Oc1c[c]c(C(OC(F)F)OC(F)(F)F)cc1, 4.238
C-O: C#CNCc1cc(O)ccc1C([O])OC(F)(F)F + F[CH]F, 4.200
C-H: C#CNCc1cc(O)ccc1[C](OC(F)F)OC(F)(F)F + [H], 3.999
O-H: C#CNCc1cc([O])ccc1C(OC(F)F)OC(F)(F)F + [H], 3.871
C-O: C#CNCc1cc(O)ccc1[CH]OC(F)F + [O]C(F)(F)F, 3.803
N-H: C#C[N]Cc1cc(O)ccc1C(OC(F)F)OC(F)(F)F + [H], 3.680
C-H: C#CN[CH]c1cc(O)ccc1C(OC(F)F)OC(F)(F)F + [H], 3.612
C-O: C#CNCc1cc(O)ccc1[CH]OC(F)(F)F + [O]C(F)F, 3.584
C-N: C#C[NH] + [CH2]c1cc(O)ccc1C(OC(F)F)OC(F)(F)F, 2.512

C=Cc1cccc(C(=O)OCC(=O)O)c1

C-C: [CH]=C + O=C(O)COC(=O)c1c[c]ccc1, 5.037
C-H: C=Cc1cc[c]c(C(=O)OCC(=O)O)c1 + [H], 4.948
C-H: C=Cc1[c]c(C(=O)OCC(=O)O)ccc1 + [H], 4.909
C-H: C=Cc1c[c]cc(C(=O)OCC(=O)O)c1 + [H], 4.898
C-H: C=Cc1[c]ccc(C(=O)OCC(=O)O)c1 + [H], 4.869
O-H: C=Cc1cccc(C(=O)OCC([O])=O)c1 + [H], 4.821
C-H: [CH]=Cc1cccc(C(=O)OCC(=O)O)c1 + [H], 4.808
C-C: C=Cc1c[c]ccc1 + O=[C]OCC(=O)O, 4.734
C-O: C=Cc1cccc(C(=O)OC[C]=O)c1 + [OH], 4.729
C-H: C=[C]c1cccc(C(=O)OCC(=O)O)c1 + [H], 4.495
C-O: C=Cc1cccc([C]=O)c1 + [O]CC(=O)O, 4.386
C-H: C=Cc1cccc(C(=O)O[CH]C(=O)O)c1 + [H], 3.988
C-C: [CH2]OC(=O)c1cccc(C=C)c1 + O=[C]O, 3.871
C-O: C=Cc1cccc(C([O])=O)c1 + [CH2]C(=O)O, 3.578

COc1ccc(Cl)nn1

C-H: COc1[c]cc(Cl)nn1 + [H], 4.910
C-H: COc1c[c]c(Cl)nn1 + [H], 4.902
C-O: C[O] + Clc1cc[c]nn1, 4.596
C-H: [CH2]Oc1ccc(Cl)nn1 + [H], 4.308
C-Cl: COc1cc[c]nn1 + [Cl], 4.036
C-O: [CH3] + [O]c1ccc(Cl)nn1, 3.299